# Proton affinities of C[Si](C)(C)C(N)(C#N)CC(F)(F)F (computed, gas phase, 298.15 K, from a machine-learned potential, ±2 kJ/mol)

| ion formed | atom | proton affinity (kJ/mol) |
| --- | --- | --- |
| C[Si](C)(C)C([NH3+])(C#N)CC(F)(F)F | N | 870.1 |
| C[Si](C)(C)C(N)(C#[NH+])CC(F)(F)F | N | 823.7 |